Bonds broken and formed (computed, isolated molecules, 298.15 K, bond dissociation enthalpies in kJ/mol, from a machine-learned potential, ±2 kJ/mol)

OC1CC2SCNC2O1 + C → CO + C1CC2SCNC2O1: ΔH 73.5 kJ/mol
  broken: O-C in OC1CC2SCNC2O1 416.1, C-H in C 438.0
  formed: O-C in CO 384.1, C-H in C1CC2SCNC2O1 396.5